**Calculated conformers (isolated molecules, atoms numbered as in the SMILES, hydrogens last, ±0.4 kJ/mol)**

**C#Cc1ccc2c(C(C)C)cc(C)cc2c1/C=N/O**

conformer,shape,relative energy (kJ/mol)
1,C6-C7-C8-C9 77°; C15-C16-C17-N18 -16°; C17-N18-O19-H36 179°,0.0
2,C6-C7-C8-C9 159°; C15-C16-C17-N18 -130°; C17-N18-O19-H36 -180°,7.1
3,C6-C7-C8-C9 -66°; C15-C16-C17-N18 -9°; C17-N18-O19-H36 180°,8.8

**C#Cc1ccc2c(C(C)C)cc(C)cc2c1/C=N\O**

conformer,shape,relative energy (kJ/mol)
1,C6-C7-C8-C9 77°; C15-C16-C17-N18 -66°; C17-N18-O19-H36 -178°,0.0
2,C6-C7-C8-C9 -64°; C15-C16-C17-N18 -65°; C17-N18-O19-H36 -177°,8.4

**C#Cc1ccc2c(c1)[C@H](O)C[C@H](O)CN2**

conformer,shape,relative energy (kJ/mol)
1,C7-C9-O10-H21 -41°; C11-C12-O13-H25 -35°; hydrogen bond O13-H···O10 2.01 Å,0.0
2,C7-C9-O10-H21 -113°; C11-C12-O13-H25 -100°; hydrogen bond O10-H···O13 1.97 Å,5.7
3,C7-C9-O10-H21 -63°; C11-C12-O13-H25 -64°,10.9
4,C7-C9-O10-H21 -179°; C11-C12-O13-H25 174°,12.7

**C#Cc1ccc2cc([C@H](N)C(=O)OC)c(C[N+](=O)[O-])cc2n1**

conformer,shape,relative energy (kJ/mol)
1,C7-C8-C9-N10 105°; C8-C9-N10-H28 -66°; C8-C9-C11-O12 101°; C9-C11-O13-C14 178°; C8-C15-C16-N17 -90°,0.0
2,C7-C8-C9-N10 -122°; C8-C9-N10-H28 -163°; C8-C9-C11-O12 132°; C9-C11-O13-C14 179°; C8-C15-C16-N17 111°,0.3
3,C7-C8-C9-N10 26°; C8-C9-N10-H28 -67°; C8-C9-C11-O12 -88°; C9-C11-O13-C14 -177°; C8-C15-C16-N17 83°,7.5
4,C7-C8-C9-N10 112°; C8-C9-N10-H28 -66°; C8-C9-C11-O12 -82°; C9-C11-O13-C14 -179°; C8-C15-C16-N17 -90°,9.5

**C#Cc1ccc2cncc(C(=O)Oc3nnc[nH]3)c2c1**

conformer,shape,relative energy (kJ/mol)
1,C9-C10-C11-O12 173°; C10-C11-O13-C14 179°; C11-O13-C14-N15 -179°; hydrogen bond N18-H···O12 2.05 Å,0.0
2,C9-C10-C11-O12 -21°; C10-C11-O13-C14 178°; C11-O13-C14-N15 -173°; hydrogen bond N18-H···O12 2.05 Å,4.0

**C#Cc1ccc2cncc(CCS(=O)(=O)c3nnc[nH]3)c2c1**

conformer,shape,relative energy (kJ/mol)
1,C9-C10-C11-C12 -110°; C10-C11-C12-S13 57°; C11-C12-S13-O14 166°; C12-S13-C16-N17 -58°,0.0
2,C9-C10-C11-C12 -75°; C10-C11-C12-S13 -77°; C11-C12-S13-O14 -171°; C12-S13-C16-N17 45°,4.6
3,C9-C10-C11-C12 -103°; C10-C11-C12-S13 -178°; C11-C12-S13-O14 180°; C12-S13-C16-N17 36°,6.6
4,C9-C10-C11-C12 109°; C10-C11-C12-S13 -46°; C11-C12-S13-O14 -160°; C12-S13-C16-N17 -45°,11.4